## Electron affinities of radicals, calculated (isolated molecules, 298.15 K, ±1.8 kJ/mol)

radical: anion, electron affinity (kJ/mol)
CSCC=NC[NH]: CSCC=NC[NH-], 120.7